Calculated proton affinities (isolated molecules, 298.15 K, machine-learned potential, ±0.02 eV):

C=CC=CC(C=O)C(C)(C)C

ion formed                atom  proton affinity (eV)
C=CC=CC(C=[OH+])C(C)(C)C  O     8.640

OC(n1nccc1N=Cc1c(Cl)ncc2nsnc12)C(F)(F)F

ion formed                                   atom  proton affinity (eV)
OC(n1nccc1[NH+]=Cc1c(Cl)ncc2nsnc12)C(F)(F)F  N     9.468
OC(n1[nH+]ccc1N=Cc1c(Cl)ncc2nsnc12)C(F)(F)F  N     9.430
OC(n1nccc1N=Cc1c(Cl)ncc2ns[nH+]c12)C(F)(F)F  N     9.080
OC(n1nccc1N=Cc1c(Cl)[nH+]cc2nsnc12)C(F)(F)F  N     9.038
OC(n1nccc1N=Cc1c(Cl)ncc2[nH+]snc12)C(F)(F)F  N     8.290

COC(=O)c1cnc[nH]1

ion formed             atom  proton affinity (eV)
COC(=O)c1c[nH+]c[nH]1  N     9.654
COC(=[OH+])c1cnc[nH]1  O     8.603
C[OH+]C(=O)c1cnc[nH]1  O     7.652